Geometry, computed (gas phase, Å, at the energy minimum)

34
C10H12F2N4O5S
C -0.7931 0.3897 0.8428
C 0.6112 2.5364 -0.2285
H -1.9492 -1.3859 -2.8944
H 1.3881 4.8590 1.0511
O 2.3534 -2.4734 -1.5540
O 2.1791 -1.5186 0.7341
H 1.0275 -4.4322 -1.7335
N -0.4754 -1.6648 -1.8186
C -0.2214 2.7225 0.8626
H 0.0403 5.2310 -0.0553
N -2.6855 -0.5295 2.0305
C 0.2112 -1.1415 -0.8818
N 1.5457 1.1062 -1.9207
O -0.4068 3.9117 1.4835
O -1.0133 -1.9103 1.4187
F -0.7752 -4.6518 -0.8836
H -3.2049 -1.3143 2.3804
O -1.5378 -0.8630 -2.2006
H 0.0319 5.8651 1.6044
S 1.5946 -2.1690 -0.3837
H 1.8596 0.1715 -2.1291
H 0.3210 -3.4190 0.9310
N 0.9507 -3.5684 0.1474
H 2.2778 1.7869 -2.0243
C 0.5732 -4.5872 -0.7610
H 1.1643 3.3585 -0.6575
C 0.7511 1.2627 -0.7986
C -1.4955 -0.7867 1.4396
C 0.0430 0.1844 -0.2613
C -0.9320 1.6470 1.4041
F 0.9519 -5.7879 -0.2676
H -1.5321 1.8148 2.2860
C 0.3120 5.0235 0.9808
H -3.1653 0.3328 1.8572
SMILES: COc1cc(N)c(/C(=N\O)S(=O)(=O)NC(F)F)c(C(N)=O)c1

24
C8H13BrO2
H 0.5854 2.9349 1.9465
C -0.0885 -0.7334 -0.7408
H 1.6214 -2.0043 -0.3034
C 0.0008 -0.0772 0.6349
Br 0.8214 1.1678 3.6693
H -2.1002 -1.4818 -0.4187
H -0.8289 -2.6005 0.0862
H 2.0367 -0.5264 -1.1817
H 0.2078 -0.8504 1.3803
O -1.2809 0.5030 0.9764
H -0.6244 -0.2566 -2.7684
H 1.9986 0.7382 1.0296
C 0.9912 1.0738 0.8034
C -1.1307 1.6265 1.7105
H -1.4728 0.7194 -1.5675
C -0.5159 0.2627 -1.8161
H 1.2379 -1.8550 -2.0180
H -1.1742 -2.3751 -1.6307
H 1.0129 1.6889 -0.0978
O -2.0456 2.2893 2.0959
C 0.3546 1.8780 1.9144
C -1.1125 -1.8656 -0.6690
H 0.2200 1.0538 -1.9600
C 1.2859 -1.3100 -1.0755
SMILES: CC(C)(C)[C@H]1C[C@H](Br)C(=O)O1

24
C8H13BrO2
H 1.7244 -1.5180 -1.9494
C -0.5538 0.3362 -0.1884
C -2.3177 0.1568 1.3590
C 0.7410 -1.2597 -1.5575
H 0.0915 -1.0346 -2.4056
H 2.7368 -0.6538 0.2432
H 1.5642 1.9877 -0.7163
H 0.3452 -2.1370 -1.0452
H 0.8883 1.3861 -2.2345
C 1.4850 1.1148 -1.3621
C 0.8571 -0.0622 -0.6163
O -0.4812 1.4481 0.7370
C -1.3893 -0.7155 0.5399
C 1.7283 -0.4207 0.5850
H 2.4845 0.8489 -1.7062
H -3.1909 0.4743 0.7917
Br -2.9919 -0.6648 2.9609
H 1.3548 -1.2951 1.1176
C -1.4724 1.3893 1.6553
H -0.7653 -1.3093 1.2056
H -1.0944 0.6934 -1.0709
H 1.7902 0.4108 1.2850
O -1.6197 2.2045 2.5122
H -1.9145 -1.3801 -0.1398
SMILES: CC(C)(C)[C@H]1C[C@@H](Br)C(=O)O1